**Conformers (calculated, isolated molecules, atoms numbered as in the SMILES, hydrogens last, ±0.1 kcal/mol)**

O=C(/C=C/[C@@H](O)CO)Cc1ccccc1

conformer  shape                                                                                                                     energy above the lowest (kcal/mol)
1          O1-C2-C3-C4 3°; C3-C4-C5-O6 -4°; C4-C5-O6-H19 168°; C4-C5-C7-O8 180°; C5-C7-O8-H22 166°; hydrogen bond O6-H···O8 2.23 Å   0.00
2          O1-C2-C3-C4 179°; C3-C4-C5-O6 116°; C4-C5-O6-H19 -47°; C4-C5-C7-O8 -60°; C5-C7-O8-H22 -55°                                0.08
3          O1-C2-C3-C4 174°; C3-C4-C5-O6 118°; C4-C5-O6-H19 -52°; C4-C5-C7-O8 -61°; C5-C7-O8-H22 -57°                                0.26
4          O1-C2-C3-C4 5°; C3-C4-C5-O6 -4°; C4-C5-O6-H19 162°; C4-C5-C7-O8 -177°; C5-C7-O8-H22 -78°; hydrogen bond O6-H···O8 2.24 Å  0.32
5          O1-C2-C3-C4 -11°; C3-C4-C5-O6 -13°; C4-C5-O6-H19 -51°; C4-C5-C7-O8 -64°; C5-C7-O8-H22 -52°                                0.90

O=C(/C=C/[C@@H](O)Cc1ccccc1)C(F)F

conformer  shape                                                                                       energy above the lowest (kcal/mol)
1          O1-C2-C3-C4 -2°; C3-C4-C5-O6 -4°; C4-C5-O6-H20 176°; C4-C5-C7-C8 178°; C5-C7-C8-C9 94°      0.00
2          O1-C2-C3-C4 180°; C3-C4-C5-O6 -4°; C4-C5-O6-H20 176°; C4-C5-C7-C8 178°; C5-C7-C8-C9 94°     0.20
3          O1-C2-C3-C4 -2°; C3-C4-C5-O6 -9°; C4-C5-O6-H20 -62°; C4-C5-C7-C8 61°; C5-C7-C8-C9 80°       1.22
4          O1-C2-C3-C4 179°; C3-C4-C5-O6 132°; C4-C5-O6-H20 172°; C4-C5-C7-C8 -177°; C5-C7-C8-C9 -84°  1.38
5          O1-C2-C3-C4 -2°; C3-C4-C5-O6 127°; C4-C5-O6-H20 -58°; C4-C5-C7-C8 64°; C5-C7-C8-C9 81°      1.44

O=C(/C=C/[C@@H](O)Cc1ccccc1)OC(F)(F)F

conformer  shape                                                                                     energy above the lowest (kcal/mol)
1          O1-C2-C3-C4 0°; C3-C4-C5-O6 -3°; C4-C5-O6-H22 176°; C4-C5-C7-C8 178°; C5-C7-C8-C9 94°     0.00
2          O1-C2-C3-C4 179°; C3-C4-C5-O6 -4°; C4-C5-O6-H22 176°; C4-C5-C7-C8 179°; C5-C7-C8-C9 93°   0.39
3          O1-C2-C3-C4 1°; C3-C4-C5-O6 -2°; C4-C5-O6-H22 179°; C4-C5-C7-C8 64°; C5-C7-C8-C9 80°      1.49
4          O1-C2-C3-C4 -2°; C3-C4-C5-O6 -12°; C4-C5-O6-H22 -63°; C4-C5-C7-C8 -57°; C5-C7-C8-C9 -80°  1.66

O=C(/C=C\[C@@H](O)Cc1ccccc1)OC(F)(F)F

conformer  shape                                                                                                                     energy above the lowest (kcal/mol)
1          O1-C2-C3-C4 9°; C3-C4-C5-O6 157°; C4-C5-O6-H22 177°; C4-C5-C7-C8 180°; C5-C7-C8-C9 -81°                                   0.00
2          O1-C2-C3-C4 10°; C3-C4-C5-O6 149°; C4-C5-O6-H22 75°; C4-C5-C7-C8 -63°; C5-C7-C8-C9 89°                                    1.54
3          O1-C2-C3-C4 5°; C3-C4-C5-O6 -36°; C4-C5-O6-H22 51°; C4-C5-C7-C8 -69°; C5-C7-C8-C9 92°; hydrogen bond O6-H···O1 1.81 Å     1.60
4          O1-C2-C3-C4 -16°; C3-C4-C5-O6 143°; C4-C5-O6-H22 -71°; C4-C5-C7-C8 62°; C5-C7-C8-C9 -104°                                 1.91
5          O1-C2-C3-C4 -12°; C3-C4-C5-O6 71°; C4-C5-O6-H22 -73°; C4-C5-C7-C8 -55°; C5-C7-C8-C9 -70°; hydrogen bond O6-H···O1 2.04 Å  1.97

O=C(/C=C/[C@@H](O)Cc1ccccc1)c1ccco1

conformer  shape                                                                                     energy above the lowest (kcal/mol)
1          O1-C2-C3-C4 5°; C3-C4-C5-O6 0°; C4-C5-O6-H22 176°; C4-C5-C7-C8 179°; C5-C7-C8-C9 97°      0.00
2          O1-C2-C3-C4 -3°; C3-C4-C5-O6 -14°; C4-C5-O6-H22 -55°; C4-C5-C7-C8 -58°; C5-C7-C8-C9 -82°  1.21
3          O1-C2-C3-C4 0°; C3-C4-C5-O6 -8°; C4-C5-O6-H22 -66°; C4-C5-C7-C8 170°; C5-C7-C8-C9 88°     1.42
4          O1-C2-C3-C4 -5°; C3-C4-C5-O6 123°; C4-C5-O6-H22 69°; C4-C5-C7-C8 -64°; C5-C7-C8-C9 89°    1.45
5          O1-C2-C3-C4 -21°; C3-C4-C5-O6 -26°; C4-C5-O6-H22 -56°; C4-C5-C7-C8 -59°; C5-C7-C8-C9 96°  1.80

O=C(/C=C\[C@@H](O)Cl)CO

conformer  shape                                                                                                                                                   energy above the lowest (kcal/mol)
1          O1-C2-C3-C4 0°; C3-C4-C5-O6 -30°; C4-C5-O6-H13 47°; O1-C2-C8-O9 0°; C2-C8-O9-H16 0°; hydrogen bond O6-H···O1 1.72 Å; hydrogen bond O9-H···O1 2.03 Å     0.00
2          O1-C2-C3-C4 4°; C3-C4-C5-O6 145°; C4-C5-O6-H13 -177°; O1-C2-C8-O9 -2°; C2-C8-O9-H16 2°; hydrogen bond O9-H···O1 2.02 Å                                  1.42
3          O1-C2-C3-C4 -16°; C3-C4-C5-O6 78°; C4-C5-O6-H13 -80°; O1-C2-C8-O9 1°; C2-C8-O9-H16 -1°; hydrogen bond O6-H···O1 2.09 Å; hydrogen bond O9-H···O1 2.04 Å  3.03
4          O1-C2-C3-C4 -3°; C3-C4-C5-O6 -26°; C4-C5-O6-H13 44°; O1-C2-C8-O9 174°; C2-C8-O9-H16 179°; hydrogen bond O6-H···O1 1.69 Å                                3.46

16
O=C(/C=C\[C@@H](O)Cl)CO conformer 1, 0.00 kcal/mol
O 0.8540 0.4384 -1.1003
C 0.7326 -0.4321 -0.2505
C -0.3320 -0.5014 0.7618
C -1.3608 0.3383 0.9602
C -1.7182 1.6250 0.2759
O -0.7175 2.3852 -0.2329
Cl -2.9441 1.1257 -1.0036
C 1.7307 -1.5629 -0.2273
O 2.6847 -1.4396 -1.2347
H -0.2871 -1.3806 1.3927
H -2.0777 0.0536 1.7209
H -2.3003 2.2457 0.9491
H -0.1128 1.8077 -0.7348
H 1.1774 -2.5035 -0.3247
H 2.2029 -1.5703 0.7620
H 2.4683 -0.6293 -1.7138

16
O=C(/C=C\[C@@H](O)Cl)CO conformer 2, 1.42 kcal/mol
O -0.6095 -1.1038 0.8108
C 0.0943 -0.1321 1.0171
C 0.6378 0.7495 -0.0358
C 0.3714 0.6621 -1.3437
C -0.5197 -0.3312 -2.0058
O -1.1448 0.3169 -3.0571
Cl 0.5352 -1.6801 -2.6187
C 0.4670 0.2243 2.4375
O -0.1165 -0.6491 3.3540
H 1.3051 1.5318 0.3033
H 0.8257 1.3643 -2.0320
H -1.2051 -0.8167 -1.3223
H -1.7601 -0.2935 -3.4712
H 0.1537 1.2565 2.6283
H 1.5606 0.2019 2.5114
H -0.5952 -1.3009 2.8242

16
O=C(/C=C\[C@@H](O)Cl)CO conformer 3, 3.03 kcal/mol
O -1.3013 -0.0232 -0.3858
C -0.2037 0.3789 -0.7433
C 1.0631 -0.0488 -0.1277
C 1.1497 -0.6565 1.0631
C -0.0411 -0.9741 1.9307
O -0.7330 -2.0998 1.4817
Cl 0.5208 -1.3106 3.5824
C -0.1129 1.3602 -1.8847
O -1.3711 1.7071 -2.3733
H 1.9674 0.1632 -0.6836
H 2.1195 -0.9508 1.4410
H -0.7017 -0.1127 2.0077
H -1.2749 -1.7787 0.7492
H 0.4276 2.2452 -1.5324
H 0.5007 0.9018 -2.6689
H -2.0090 1.1989 -1.8561

16
O=C(/C=C\[C@@H](O)Cl)CO conformer 4, 3.46 kcal/mol
O -0.5151 -1.2662 -0.8866
C -0.0458 -0.8782 0.1729
C 0.2368 0.5247 0.5133
C 0.0898 1.6113 -0.2650
C -0.3205 1.7564 -1.6995
O -0.1026 0.7248 -2.5489
Cl -2.1060 2.2220 -1.6025
C 0.2155 -1.9355 1.2273
O 0.8856 -1.3911 2.3446
H 0.5630 0.6820 1.5299
H 0.2821 2.5677 0.2072
H 0.1383 2.6448 -2.1218
H -0.3688 -0.1024 -2.1018
H 0.7964 -2.7219 0.7412
H -0.7588 -2.3520 1.4979
H 1.0101 -2.0862 2.9918